# Computed conformers (gas phase, atoms numbered as in the SMILES, hydrogens last, from a machine-learned potential, ±0.1 kcal/mol)

## C[Si](C)(C)/C(O)=C/C(=O)CS

conformer	shape	relative energy (kcal/mol)
1	C1-Si2-C5-O6 -178°; Si2-C5-O6-H21 -180°; C5-C7-C8-O9 2°; C7-C8-C10-S11 80°; C8-C10-S11-H25 -66°; hydrogen bond O6-H···O9 1.68 Å	0.00
2	C1-Si2-C5-O6 1°; Si2-C5-O6-H21 -179°; C5-C7-C8-O9 0°; C7-C8-C10-S11 77°; C8-C10-S11-H25 59°; hydrogen bond O6-H···O9 1.69 Å	0.18
3	C1-Si2-C5-O6 -61°; Si2-C5-O6-H21 180°; C5-C7-C8-O9 -1°; C7-C8-C10-S11 -53°; C8-C10-S11-H25 177°; hydrogen bond O6-H···O9 1.68 Å	0.89

## C[Si](C)(C)/C(O)=C\C(=O)CS

conformer	shape	relative energy (kcal/mol)
1	C1-Si2-C5-O6 -114°; Si2-C5-O6-H21 0°; C5-C7-C8-O9 1°; C7-C8-C10-S11 -75°; C8-C10-S11-H25 -60°	0.00
2	C1-Si2-C5-O6 -113°; Si2-C5-O6-H21 0°; C5-C7-C8-O9 -1°; C7-C8-C10-S11 -178°; C8-C10-S11-H25 -4°	0.06
3	C1-Si2-C5-O6 115°; Si2-C5-O6-H21 0°; C5-C7-C8-O9 -3°; C7-C8-C10-S11 -76°; C8-C10-S11-H25 66°	0.78

## CSCC(=O)[C@@H](O)S(C)(=O)=O

conformer	shape	relative energy (kcal/mol)
1	C1-S2-C3-C4 -69°; S2-C3-C4-O5 97°; C3-C4-C6-O7 169°; C4-C6-O7-H18 15°; C4-C6-S8-C9 -169°; hydrogen bond O7-H···O5 1.99 Å	0.00
2	C1-S2-C3-C4 110°; S2-C3-C4-O5 108°; C3-C4-C6-O7 173°; C4-C6-O7-H18 10°; C4-C6-S8-C9 -166°; hydrogen bond O7-H···O5 1.95 Å	1.53
3	C1-S2-C3-C4 -66°; S2-C3-C4-O5 -15°; C3-C4-C6-O7 170°; C4-C6-O7-H18 14°; C4-C6-S8-C9 -166°; hydrogen bond O7-H···O5 1.97 Å	2.40
4	C1-S2-C3-C4 101°; S2-C3-C4-O5 120°; C3-C4-C6-O7 164°; C4-C6-O7-H18 11°; C4-C6-S8-C9 -73°; hydrogen bond O7-H···O5 1.98 Å	2.78

## C[C@@H]([C@@H](O)CC1(C(=O)O)CCCCC1)[C@@H](C)c1cccnn1

conformer	shape	relative energy (kcal/mol)
1	C1-C2-C3-O4 170°; C2-C3-O4-H28 -76°; C2-C3-C5-C6 -56°; C3-C5-C6-C7 78°; C5-C6-C7-O8 -113°; C5 on C6 equatorial; C7 on C6 axial; hydrogen bond O4-H···N22 1.94 Å	0.00
2	C1-C2-C3-O4 71°; C2-C3-O4-H28 -171°; C2-C3-C5-C6 74°; C3-C5-C6-C7 -88°; C5-C6-C7-O8 -74°; C5 on C6 equatorial; C7 on C6 axial	2.31
3	C1-C2-C3-O4 164°; C2-C3-O4-H28 45°; C2-C3-C5-C6 171°; C3-C5-C6-C7 93°; C5-C6-C7-O8 114°; C5 on C6 equatorial; C7 on C6 axial; hydrogen bond O4-H···N22 2.00 Å; hydrogen bond O9-H···O4 1.74 Å	2.77
4	C1-C2-C3-O4 -62°; C2-C3-O4-H28 74°; C2-C3-C5-C6 -176°; C3-C5-C6-C7 68°; C5-C6-C7-O8 48°; C5 on C6 equatorial; C7 on C6 axial	3.05
5	C1-C2-C3-O4 66°; C2-C3-O4-H28 58°; C2-C3-C5-C6 90°; C3-C5-C6-C7 -56°; C5-C6-C7-O8 103°; C5 on C6 equatorial; C7 on C6 axial; hydrogen bond O4-H···N22 1.90 Å	3.15

## C[C@@H]([C@H](O)CC1(C(=O)O)CCCCC1)[C@H](C)c1cccnn1

conformer	shape	relative energy (kcal/mol)
1	C1-C2-C3-O4 65°; C2-C3-O4-H28 165°; C2-C3-C5-C6 -169°; C3-C5-C6-C7 -66°; C5-C6-C7-O8 97°; C5 on C6 equatorial; C7 on C6 axial; hydrogen bond O4-H···O8 2.08 Å	0.00
2	C1-C2-C3-O4 62°; C2-C3-O4-H28 60°; C2-C3-C5-C6 -147°; C3-C5-C6-C7 67°; C5-C6-C7-O8 8°; C5 on C6 axial; C7 on C6 equatorial	1.65
3	C1-C2-C3-O4 67°; C2-C3-O4-H28 -71°; C2-C3-C5-C6 -65°; C3-C5-C6-C7 -40°; C5-C6-C7-O8 105°; C5 on C6 equatorial; C7 on C6 axial	2.69
4	C1-C2-C3-O4 -161°; C2-C3-O4-H28 154°; C2-C3-C5-C6 -175°; C3-C5-C6-C7 40°; C5-C6-C7-O8 88°; C5 on C6 equatorial; C7 on C6 axial	2.88
5	C1-C2-C3-O4 -53°; C2-C3-O4-H28 75°; C2-C3-C5-C6 175°; C3-C5-C6-C7 -69°; C5-C6-C7-O8 134°; C5 on C6 axial; C7 on C6 equatorial	3.35

## C[C@H]([C@H](C)c1cccnn1)[C@@H](O)CC1(C(=O)O)CCCCC1

conformer	shape	relative energy (kcal/mol)
1	C1-C2-C3-C4 -43°; C2-C3-C5-C6 -78°; C1-C2-C11-O12 -59°; C2-C11-O12-H35 -165°; C2-C11-C13-C14 175°; C13 on C14 equatorial; C15 on C14 axial; hydrogen bond O12-H···O16 2.09 Å	0.00
2	C1-C2-C3-C4 -176°; C2-C3-C5-C6 -116°; C1-C2-C11-O12 -59°; C2-C11-O12-H35 -76°; C2-C11-C13-C14 171°; C13 on C14 equatorial; C15 on C14 axial	0.18
3	C1-C2-C3-C4 -177°; C2-C3-C5-C6 65°; C1-C2-C11-O12 -67°; C2-C11-O12-H35 71°; C2-C11-C13-C14 158°; C13 on C14 equatorial; C15 on C14 axial	2.55
4	C1-C2-C3-C4 55°; C2-C3-C5-C6 -101°; C1-C2-C11-O12 180°; C2-C11-O12-H35 -164°; C2-C11-C13-C14 -172°; hydrogen bond O12-H···O16 2.09 Å	3.91
5	C1-C2-C3-C4 -63°; C2-C3-C5-C6 -82°; C1-C2-C11-O12 -75°; C2-C11-O12-H35 -162°; C2-C11-C13-C14 163°; hydrogen bond O12-H···O16 2.06 Å	5.68